Computed conformers of c1cc2c(cn1)NC[C@@H]1CCCCC[C@@H]1C2 (gas phase, atoms numbered as in the SMILES, hydrogens last, machine-learned potential, ±0.004 eV)

conformer: shape, ΔE (eV)
1: differs in other angles, 0.000
2: differs in other angles, 0.054
3: differs in other angles, 0.105
4: differs in other angles, 0.116